Isomers, calculated (gas phase, 298.15 K):

C11H14FN2O3PS2 (±1.3 kJ/mol)

isomer: relative enthalpy (kJ/mol)
C#Cc1c([C@@](O)(F)CS(=O)(=O)[C@@H]2CS2)ncn1P(C)C: 0.0
C#Cc1c([C@@](O)(F)CS(=O)(=O)[C@H]2CS2)ncn1P(C)C: 3.9

C8H12SSi (±0.8 kJ/mol)

C=C[C@@H]([SiH3])S/C=C\C#CC: 0.0
C=C[C@@H]([SiH3])S/C=C/C#CC: 4.4

C7H7FN2S (±2 kJ/mol)

NC(=S)Nc1ccc(F)cc1: 0.0
Fc1ncnc2c1SCCC2: 7.5